Conformers (calculated, isolated molecules, atoms numbered as in the SMILES, hydrogens last, ±0.4 kJ/mol)

C=C[C@H]1CC[C@H]1c1cccs1

| conformer | shape | energy above the lowest (kJ/mol) |
| --- | --- | --- |
| 1 | C1-C2-C3-C4 128°; C5-C6-C7-C8 15° | 0.00 |
| 2 | C1-C2-C3-C4 134°; C5-C6-C7-C8 -6° | 0.60 |
| 3 | C1-C2-C3-C4 11°; C5-C6-C7-C8 17° | 1.00 |
| 4 | C1-C2-C3-C4 12°; C5-C6-C7-C8 -159° | 1.64 |
| 5 | C1-C2-C3-C4 9°; C5-C6-C7-C8 -150° | 2.15 |

C=C[C@H]1CC[C@@H]1c1cccs1

| conformer | shape | energy above the lowest (kJ/mol) |
| --- | --- | --- |
| 1 | C1-C2-C3-C4 136°; C5-C6-C7-C8 139° | 0.00 |
| 2 | C1-C2-C3-C4 134°; C5-C6-C7-C8 6° | 0.85 |
| 3 | C1-C2-C3-C4 132°; C5-C6-C7-C8 -42° | 2.22 |
| 4 | C1-C2-C3-C4 127°; C5-C6-C7-C8 -130° | 2.36 |
| 5 | C1-C2-C3-C4 9°; C5-C6-C7-C8 -40° | 2.88 |

C=CC[C@H]1CC[C@H]1C#N

| conformer | shape | energy above the lowest (kJ/mol) |
| --- | --- | --- |
| 1 | C1-C2-C3-C4 111°; C2-C3-C4-C5 -175° | 0.00 |
| 2 | C1-C2-C3-C4 -112°; C2-C3-C4-C5 -171° | 2.22 |
| 3 | C1-C2-C3-C4 -114°; C2-C3-C4-C5 68° | 2.62 |
| 4 | C1-C2-C3-C4 119°; C2-C3-C4-C5 66° | 3.54 |
| 5 | C1-C2-C3-C4 -6°; C2-C3-C4-C5 -176° | 3.59 |